## Isomers (computed, isolated molecules, 298.15 K)

### C6H10F3NO3 (±0.02 eV)

{"isomer": "NCCC(=O)C[C@@H](O)OC(F)(F)F", "enthalpy_above_the_lowest_of_these_ev": 0.000}
{"isomer": "O=CN(CCCO)COC(F)(F)F", "enthalpy_above_the_lowest_of_these_ev": 0.022}
{"isomer": "CN(C)COC(=O)[C@@H](O)C(F)(F)F", "enthalpy_above_the_lowest_of_these_ev": 0.320}
{"isomer": "CO/C(COC(F)(F)F)=N/CCO", "enthalpy_above_the_lowest_of_these_ev": 1.004}

### C11H15N2O5PS (±0.013 eV)

{"isomer": "C[P@@](CC(=O)c1onc2c1CSCN2)[C@H](O)C(=O)CO", "enthalpy_above_the_lowest_of_these_ev": 0.000}
{"isomer": "C[P@@](CC(=O)c1onc2c1CSCN2)[C@@H](O)C(=O)CO", "enthalpy_above_the_lowest_of_these_ev": 0.041}

### C11H21N (±0.01 eV)

{"isomer": "C[C@@H]1CCC[C@@H]2CCNC[C@H]2C1", "enthalpy_above_the_lowest_of_these_ev": 0.000}
{"isomer": "C[C@@H]1CCC[C@H]2CCNC[C@@H]2C1", "enthalpy_above_the_lowest_of_these_ev": 0.027}
{"isomer": "C[C@@H]1CCC[C@@H]2CCNC[C@@H]2C1", "enthalpy_above_the_lowest_of_these_ev": 0.090}
{"isomer": "C[C@@H]1CCC[C@H]2CCNC[C@H]2C1", "enthalpy_above_the_lowest_of_these_ev": 0.122}

### C11H21N3O3S2Si (±0.013 eV)

{"isomer": "C=CN(O)C[Si@@](C)(c1n[nH]cc1S(C)(=O)=O)[C@@H](S)CC", "enthalpy_above_the_lowest_of_these_ev": 0.000}
{"isomer": "C=CN(O)C[Si@@](C)(c1n[nH]cc1S(C)(=O)=O)[C@H](S)CC", "enthalpy_above_the_lowest_of_these_ev": 0.012}